# Vibrations of Cc1ccccc1O[C@H]1CC[C@]1(C[C@H](C)O)[N+](=O)[O-], C14H19NO4 (computed, isolated molecules, harmonic)

Harmonic vibrations (cm^-1): 29, 38, 42, 55, 86, 120, 141, 146, 162, 172, 191, 215, 242, 249, 258, 291, 324, 338, 364, 419, 445, 448, 472, 483, 511, 538, 554, 571, 594, 626, 724, 729, 752, 762, 781, 798, 820, 857, 862, 873, 900, 918, 942, 945, 983, 990, 993, 1010, 1052, 1066, 1068, 1074, 1108, 1124, 1138, 1165, 1173, 1179, 1181, 1203, 1220, 1252, 1255, 1271, 1283, 1293, 1310, 1322, 1337, 1344, 1363, 1392, 1403, 1410, 1416, 1424, 1466, 1473, 1479, 1490, 1492, 1501, 1507, 1509, 1510, 1535, 1599, 1640, 1655, 2991, 3039, 3040, 3044, 3069, 3085, 3094, 3095, 3104, 3124, 3133, 3136, 3146, 3159, 3179, 3192, 3209, 3220, 3727
Zero-point energy: 199.0 kcal/mol
Entropy at 298.15 K (vibrations below 60 cm^-1 counted as 60): 573.8 J/(mol K)
Rotational constants (GHz): 0.577, 0.258, 0.220